**Computed vibrations (isolated molecules, harmonic)**

C[C@H](Br)C1CCC1, C6H11Br

Vibrational wavenumbers, cm⁻¹: 83, 129, 141, 247, 264, 295, 334, 442, 616, 641, 773, 788, 905, 939, 945, 966, 995, 1020, 1068, 1083, 1140, 1199, 1207, 1220, 1257, 1261, 1262, 1278, 1289, 1325, 1406, 1415, 1482, 1490, 1494, 1502, 1517, 3037, 3051, 3055, 3062, 3071, 3089, 3115, 3117, 3127, 3138, 3140
Zero-point energy: 4.303 eV
Entropy at 298.15 K (vibrations below 60 cm^-1 counted as 60): 373.7 J/(mol K)
Rotational constants (GHz): 3.374, 0.986, 0.795

C[C@H](Br)CB(O)O, C3H8BBrO2

Vibrational wavenumbers, cm⁻¹: 45, 98, 152, 231, 258, 289, 348, 429, 460, 538, 598, 627, 664, 770, 850, 917, 998, 1040, 1064, 1074, 1121, 1205, 1247, 1280, 1350, 1415, 1421, 1439, 1452, 1495, 1506, 3029, 3038, 3074, 3106, 3119, 3141, 3787, 3848
Zero-point energy: 3.256 eV
Entropy at 298.15 K (vibrations below 60 cm^-1 counted as 60): 384.1 J/(mol K)
Rotational constants (GHz): 3.008, 0.980, 0.855

C[C@H](Br)CCCl, C4H8BrCl

Vibrational wavenumbers, cm⁻¹: 46, 124, 192, 247, 288, 324, 358, 497, 557, 693, 826, 907, 979, 1006, 1073, 1111, 1151, 1174, 1237, 1291, 1326, 1350, 1410, 1419, 1466, 1492, 1495, 1504, 3030, 3038, 3077, 3100, 3110, 3126, 3144, 3162
Zero-point energy: 3.120 eV
Entropy at 298.15 K (vibrations below 60 cm^-1 counted as 60): 370.5 J/(mol K)
Rotational constants (GHz): 2.787, 0.939, 0.797

C[C@H](Br)CCO, C4H9BrO

Vibrational wavenumbers, cm⁻¹: 59, 144, 194, 241, 250, 292, 360, 371, 525, 557, 842, 873, 976, 1011, 1069, 1084, 1132, 1149, 1194, 1267, 1271, 1318, 1341, 1410, 1417, 1457, 1466, 1494, 1504, 1528, 3022, 3030, 3037, 3070, 3088, 3109, 3130, 3143, 3865
Zero-point energy: 3.490 eV
Entropy at 298.15 K (vibrations below 60 cm^-1 counted as 60): 369.5 J/(mol K)
Rotational constants (GHz): 3.116, 1.406, 1.094